Geometry (computed, gas phase, Å, at the energy minimum):

ON[C@H]1CN[C@H]2CCC[C@@H]2C1, C8H16N2O

27
ON[C@H]1CN[C@H]2CCC[C@@H]2C1 C8H16N2O
C -1.760 -1.439 -0.318
H -1.166 -3.377 0.521
H -2.624 -1.504 0.342
H -1.924 1.467 0.308
H 1.354 1.467 -1.673
H -2.132 -1.218 -1.321
C 1.437 1.370 -0.588
H -1.121 -3.327 -1.226
C -1.057 1.084 -0.238
H -1.293 1.166 -1.303
H 1.896 2.768 2.322
H 0.964 -2.421 0.734
H 1.862 -0.124 0.714
H 1.205 -2.865 -0.951
H 0.346 -0.707 -1.689
H 0.014 2.962 -0.355
H 2.296 1.962 -0.275
H -0.536 2.323 1.901
H -0.577 -0.452 1.175
O 1.213 3.150 1.768
C -0.919 -2.744 -0.329
N 0.350 2.029 1.500
C 0.510 -0.821 -0.608
C 0.564 -2.302 -0.276
C -0.764 -0.365 0.099
N 1.688 -0.037 -0.282
C 0.172 1.955 0.048

Rotational constants (GHz): 2.284, 0.711, 0.631

ON[C@H]1CN[C@H]2NCC[C@@H]21, C6H13N3O

23
ON[C@H]1CN[C@H]2NCC[C@@H]21 C6H13N3O
H -2.170 0.372 -1.662
H 0.828 2.583 -0.145
H 1.729 -2.979 0.349
H -2.614 2.825 -1.362
H 2.138 -1.367 1.891
H -1.031 -0.556 0.660
H 0.130 0.993 -1.682
H 0.152 -3.072 1.125
C -0.455 0.912 -0.759
H 0.911 -1.633 -1.430
C 0.076 1.937 0.304
N 0.693 1.183 1.428
C 0.183 -1.756 -0.627
H 1.847 0.128 0.096
O -1.979 2.293 -1.847
C 0.848 -2.399 0.625
C -0.215 -0.409 -0.056
N 1.192 -1.278 1.551
H -0.639 -2.363 -1.000
C 1.002 -0.076 0.776
H -0.734 2.565 0.669
H -0.019 0.986 2.124
N -1.872 1.109 -1.031

Rotational constants (GHz): 2.653, 0.918, 0.725